Conformers of Cc1cc([N+](=O)[O-])cc2cnc(N(C)c3cnns3)nc12, calculated (isolated molecules, atoms numbered as in the SMILES, hydrogens last, ±0.004 eV)

conformer: shape | ΔE (eV)
- 1: C3-C4-N5-O6 1°; N11-C12-N13-C14 0°; C12-N13-C15-C16 -180° | 0.000
- 2: C3-C4-N5-O6 179°; N11-C12-N13-C14 -180°; C12-N13-C15-C16 -179° | 0.062
- 3: C3-C4-N5-O6 -180°; N11-C12-N13-C14 1°; C12-N13-C15-C16 -1° | 0.187
- 4: C3-C4-N5-O6 -180°; N11-C12-N13-C14 -179°; C12-N13-C15-C16 -17° | 0.236